Distorted molecules, computed forces (eV/Å, ±0.009) and positions (Å). Atoms in the order of the SMILES, hydrogens last

O=C(NO)NC1CC1

Energy above the relaxed shape: 0.977 eV

atom Fx Fy Fz x y z
O1 -0.785 -1.883 -2.490 0.626 -0.193 2.127
C2 -0.524 0.811 2.476 0.185 -0.872 1.165
N3 -0.110 3.195 0.450 -0.413 -2.156 1.432
O4 -1.409 -1.803 -1.737 -0.561 -2.971 0.364
N5 1.111 -0.492 -0.790 -0.007 -0.434 -0.104
C6 -1.847 0.500 -0.809 0.681 0.777 -0.491
C7 8.480 0.878 -3.487 -0.146 2.050 -0.165
C8 -0.369 0.704 -0.685 -0.070 1.553 -1.561
H9 1.036 -1.100 1.476 0.130 -2.572 2.121
H10 1.365 0.601 -0.033 -1.504 -3.280 0.390
H11 -0.006 0.648 0.676 -0.088 -1.182 -0.809
H12 -0.549 0.084 0.499 1.773 0.772 -0.575
H13 -5.743 -0.820 3.991 -0.904 1.979 0.393
H14 -0.847 -0.218 -0.120 0.566 2.859 0.077
H15 -0.206 -0.682 0.629 0.471 2.184 -2.292
H16 0.401 -0.422 -0.047 -1.026 1.199 -1.937

CN(C)C=C=CCCN

Energy above the relaxed shape: 0.363 eV

atom Fx Fy Fz x y z
C1 -1.926 2.165 0.000 -1.101 1.490 -1.007
N2 0.566 0.841 -0.404 0.310 1.513 -1.006
C3 1.456 -0.662 -1.269 0.848 2.404 -2.023
C4 0.626 -1.344 -0.138 0.901 0.271 -0.961
C5 -0.274 -0.451 0.647 0.290 -0.882 -0.704
C6 0.464 1.425 -0.331 -0.270 -1.979 -0.197
C7 -1.483 1.027 -0.553 -0.342 -2.360 1.261
C8 -0.539 -0.115 2.202 0.409 -1.461 2.191
N9 0.858 0.020 0.056 -0.154 -0.127 2.367
H10 -0.036 -0.204 0.229 -1.494 0.935 -0.169
H11 0.488 -1.589 -0.090 -1.478 2.575 -0.911
H12 0.187 -0.118 0.021 -1.546 1.087 -1.929
H13 -0.183 0.455 1.248 0.626 2.056 -3.093
H14 -0.091 -0.351 0.057 0.529 3.441 -1.886
H15 -1.009 0.183 0.228 1.971 2.365 -1.988
H16 -0.244 0.114 0.111 1.966 0.245 -1.197
H17 -0.206 -0.422 -0.360 -0.742 -2.656 -0.878
H18 0.743 -1.751 0.304 0.000 -3.344 1.312
H19 0.674 0.176 -0.194 -1.419 -2.422 1.563
H20 -0.006 0.384 -1.366 0.443 -1.925 3.235
H21 0.469 0.120 -0.191 1.431 -1.362 1.874
H22 -0.298 -0.077 -0.106 -1.117 -0.139 2.646
H23 -0.238 0.172 -0.099 -0.023 0.415 1.531

CP(C)CC(=S)CF

Energy above the relaxed shape: 5.648 eV

atom Fx Fy Fz x y z
C1 -0.054 0.340 -7.697 -1.142 1.289 -0.152
P2 0.862 -3.112 1.918 0.398 1.090 -1.249
C3 2.595 12.379 -6.052 -0.006 -0.561 -2.251
C4 -10.166 5.198 5.985 1.601 -0.104 0.188
C5 2.792 -5.054 -3.802 0.442 -0.857 1.009
S6 0.547 4.267 1.021 0.099 -2.617 0.558
C7 5.209 -4.585 -0.495 -0.197 -0.319 2.248
F8 0.916 5.166 1.783 0.270 0.870 2.318
H9 0.445 2.542 3.214 -1.007 1.958 0.566
H10 0.648 -0.669 2.096 -1.753 1.793 -1.047
H11 -1.054 -2.057 0.978 -1.629 0.401 -0.001
H12 -6.213 -7.608 5.841 -0.579 -1.074 -1.792
H13 1.490 -1.555 1.309 -0.740 0.034 -3.033
H14 1.808 -1.489 -0.825 0.842 -0.708 -2.808
H15 5.247 -5.081 -4.889 2.108 -0.637 -0.369
H16 1.357 0.331 0.121 1.876 0.698 0.828
H17 -1.505 1.142 -0.762 0.253 -1.005 3.061
H18 -4.925 -0.156 0.256 -1.146 -0.368 1.983